Calculated geometry and vibrations (gas phase, Å, at the energy minimum)

C=C(C)[C@@H]1N[C@@H]1C, C6H11N

18
C6H11N
H 1.25 -1.99 0.33
C -0.35 -0.91 -0.49
C 0.36 1.27 1.59
H 0.27 0.23 1.90
H -0.60 1.76 1.75
C 0.77 1.36 0.15
N 1.80 0.41 -0.29
H -2.33 -1.75 -0.60
C 0.44 0.29 -0.84
H -2.29 -0.00 -0.31
H 2.41 0.85 -0.98
H 0.83 2.36 -0.25
H 1.10 1.75 2.23
H -0.40 -2.85 0.34
C 0.20 -1.98 0.09
H 0.29 0.65 -1.85
C -1.81 -0.83 -0.85
H -1.94 -0.63 -1.91

Frequencies (harmonic, cm-1): 63, 155, 186, 190, 246, 365, 374, 415, 530, 578, 726, 795, 813, 885, 930, 940, 978, 1005, 1020, 1048, 1069, 1091, 1157, 1188, 1248, 1257, 1283, 1400, 1410, 1436, 1443, 1476, 1488, 1497, 1502, 1508, 1707, 3025, 3041, 3083, 3111, 3113, 3128, 3128, 3144, 3150, 3247, 3528
Zero-point energy: 419.3 kJ/mol
Entropy at 298.15 K (vibrations below 60 cm^-1 counted as 60): 361.5 J/(mol K)
Rotational constants (GHz): 3.978, 1.978, 1.838

C=C(C)[C@@H]1N[C@H]1C, C6H11N

18
C6H11N
H 2.86 0.58 -1.36
H -0.26 2.51 -0.82
H 1.54 2.59 -1.29
H -2.40 0.00 -0.24
C 0.68 2.01 -0.99
N -1.60 0.57 0.02
C 2.05 -0.08 -1.04
H -2.16 -1.17 2.37
H 2.36 -0.58 -0.12
C -0.37 -0.13 -0.38
H 1.92 -0.85 -1.80
H -0.30 0.52 1.71
C 0.78 0.69 -0.83
C -0.82 -0.16 1.03
H -1.81 -2.05 0.88
C -1.38 -1.41 1.65
H -0.60 -1.97 2.16
H -0.50 -1.07 -0.92

Frequencies (harmonic, cm-1): 65, 153, 186, 202, 232, 332, 362, 427, 528, 536, 731, 800, 836, 894, 931, 952, 975, 1006, 1033, 1043, 1070, 1119, 1159, 1181, 1241, 1278, 1290, 1379, 1411, 1420, 1438, 1483, 1489, 1494, 1501, 1512, 1706, 3027, 3031, 3085, 3105, 3111, 3113, 3130, 3148, 3151, 3248, 3503
Zero-point energy: 419.0 kJ/mol
Entropy at 298.15 K (vibrations below 60 cm^-1 counted as 60): 362.9 J/(mol K)
Rotational constants (GHz): 4.971, 1.744, 1.426

C=C(C)[C@@H]1N[C@H]1C(=C)C, C8H13N

22
C8H13N
C 0.93 -2.71 -0.13
C 1.37 -1.41 0.48
H -1.12 -0.00 -2.18
H 0.91 -0.21 -1.28
H -1.26 3.13 0.52
N 1.05 1.10 0.46
C -1.99 2.40 0.18
H 2.52 -2.22 2.04
H 1.34 -3.56 0.42
H -0.16 -2.79 -0.12
H -0.67 0.20 1.33
C -1.60 0.85 -1.73
H 2.44 -0.37 1.95
H -2.32 1.40 -2.33
C -0.31 0.53 0.37
H 1.15 1.80 -0.26
H -2.55 2.07 1.06
H -2.69 2.89 -0.50
C 2.16 -1.33 1.55
C 0.84 -0.20 -0.20
C -1.32 1.23 -0.48
H 1.25 -2.79 -1.17

Frequencies (harmonic, cm-1): 45, 66, 110, 164, 185, 191, 258, 284, 366, 386, 471, 524, 534, 564, 714, 736, 823, 854, 906, 909, 923, 931, 969, 1002, 1010, 1027, 1065, 1068, 1072, 1130, 1156, 1224, 1255, 1278, 1291, 1388, 1412, 1418, 1438, 1446, 1484, 1488, 1491, 1500, 1505, 1702, 1707, 3025, 3032, 3083, 3093, 3128, 3129, 3131, 3134, 3147, 3151, 3236, 3248, 3490
Zero-point energy: 505.4 kJ/mol
Entropy at 298.15 K (vibrations below 60 cm^-1 counted as 60): 413.2 J/(mol K)
Rotational constants (GHz): 3.283, 0.932, 0.799

C=C(C)[C@@H]1N[C@@H]1C(=O)O, C6H9NO2

18
C6H9NO2
H -2.20 -0.14 0.42
C -1.61 -0.23 1.34
C -0.26 0.51 -1.96
H -1.74 -1.25 1.71
H 1.20 1.41 -1.25
H 0.28 -1.60 -2.00
N 1.64 -0.47 -0.66
C 0.47 -0.91 0.09
O 0.40 1.65 -1.75
O -1.31 0.46 -2.55
C 0.53 1.04 1.60
H 0.44 -1.95 0.40
C 0.39 -0.71 -1.39
C -0.16 0.04 1.05
H 1.57 1.20 1.35
H -2.00 0.46 2.08
H 2.30 -1.23 -0.80
H 0.06 1.72 2.29

Frequencies (harmonic, cm-1): 54, 72, 119, 187, 212, 290, 316, 382, 480, 530, 552, 637, 705, 734, 764, 800, 874, 924, 935, 937, 965, 994, 1028, 1074, 1092, 1151, 1180, 1228, 1276, 1285, 1376, 1416, 1434, 1442, 1470, 1490, 1502, 1711, 1841, 3030, 3091, 3128, 3136, 3153, 3193, 3246, 3550, 3633
Zero-point energy: 386.5 kJ/mol
Entropy at 298.15 K (vibrations below 60 cm^-1 counted as 60): 391.5 J/(mol K)
Rotational constants (GHz): 2.297, 1.348, 1.215

C=C(C)[C@@H]1N[C@H]1C(=O)O, C6H9NO2

18
C6H9NO2
H -2.73 0.14 -1.74
C -0.05 0.46 0.41
C 1.57 -1.22 1.38
H -2.76 -0.03 0.02
C 1.20 -0.35 0.24
H -0.56 0.30 1.36
O 1.57 -0.88 2.54
H 0.28 2.30 -1.50
H -1.25 1.89 -2.49
C -0.61 1.71 -1.63
C -0.92 0.75 -0.75
O 1.89 -2.46 0.99
H 1.50 1.23 1.46
C -2.13 -0.12 -0.87
N 1.26 1.09 0.48
H 2.10 -2.96 1.79
H 1.48 -0.68 -0.74
H -1.85 -1.17 -0.95

Frequencies (harmonic, cm-1): 52, 81, 113, 176, 192, 246, 304, 382, 447, 519, 538, 606, 653, 726, 765, 848, 882, 900, 938, 953, 997, 1024, 1054, 1074, 1110, 1158, 1187, 1223, 1281, 1295, 1312, 1409, 1425, 1442, 1487, 1491, 1503, 1708, 1802, 3029, 3088, 3132, 3134, 3153, 3204, 3250, 3490, 3771
Zero-point energy: 386.1 kJ/mol
Entropy at 298.15 K (vibrations below 60 cm^-1 counted as 60): 396.0 J/(mol K)
Rotational constants (GHz): 3.301, 0.938, 0.847

C=C(C)[C@@H]1N[C@H]1C(C)(C)C, C9H17N

27
C9H17N
H 1.01 -1.11 -0.78
C 0.42 -0.23 -0.98
C 1.28 0.03 -3.33
C 1.24 1.97 -1.78
H 1.68 0.74 -4.05
H -0.72 1.31 0.05
N -1.03 -0.55 -1.04
C 0.34 0.47 2.39
H -1.47 0.08 -1.70
C 0.99 0.68 -2.01
H 0.05 1.52 2.40
H 0.91 -1.92 1.29
H 1.65 2.60 -2.55
C -0.16 -1.81 1.49
H 0.29 0.10 3.41
C -0.49 0.25 0.08
H -0.35 -2.23 2.48
H 0.38 -0.42 -3.75
H -0.72 -2.38 0.76
H -2.13 -0.60 2.96
C -2.02 -0.22 1.94
H 1.38 0.41 2.05
C -0.57 -0.34 1.47
H 2.00 -0.78 -3.21
H -2.68 -0.79 1.28
H 1.06 2.42 -0.81
H -2.35 0.82 1.93

Frequencies (harmonic, cm-1): 45, 71, 106, 162, 188, 225, 249, 263, 272, 296, 301, 346, 371, 407, 472, 490, 530, 560, 714, 762, 830, 876, 901, 924, 937, 952, 956, 963, 1003, 1012, 1037, 1052, 1068, 1079, 1125, 1154, 1220, 1257, 1261, 1266, 1291, 1322, 1376, 1397, 1399, 1416, 1425, 1446, 1485, 1486, 1492, 1493, 1498, 1504, 1510, 1512, 1532, 1702, 3021, 3025, 3031, 3034, 3092, 3095, 3099, 3102, 3106, 3112, 3121, 3123, 3130, 3140, 3146, 3236, 3488
Zero-point energy: 640.5 kJ/mol
Entropy at 298.15 K (vibrations below 60 cm^-1 counted as 60): 440.8 J/(mol K)
Rotational constants (GHz): 2.513, 0.747, 0.694